## Conformers of CN[C@H]1CC[C@H]2CC[C@@H](NCc3cccc(OC)c3)[C@@H]2N1 (calculated, gas phase, atoms numbered as in the SMILES, hydrogens last, machine-learned potential, ±0.1 kcal/mol)

| conformer | shape | relative energy (kcal/mol) |
| --- | --- | --- |
| 1 | C1-N2-C3-C4 72°; C8-C9-N10-C11 -164°; C9-N10-C11-C12 -88°; N10-C11-C12-C13 152°; C15-C16-O17-C18 -173°; N2 on C3 axial; C7 on C6 equatorial; C9 on C20 equatorial | 0.00 |
| 2 | C1-N2-C3-C4 -176°; C8-C9-N10-C11 -64°; C9-N10-C11-C12 -69°; N10-C11-C12-C13 -42°; C15-C16-O17-C18 0°; N2 on C3 axial; C7 on C6 equatorial; C9 on C20 equatorial | 2.24 |
| 3 | C1-N2-C3-C4 -175°; C8-C9-N10-C11 -66°; C9-N10-C11-C12 178°; N10-C11-C12-C13 54°; C15-C16-O17-C18 0°; N2 on C3 axial; C7 on C6 equatorial; C9 on C20 equatorial | 2.31 |
| 4 | C1-N2-C3-C4 173°; C8-C9-N10-C11 -67°; C9-N10-C11-C12 179°; N10-C11-C12-C13 -139°; C15-C16-O17-C18 1°; N2 on C3 axial; C7 on C6 equatorial; C9 on C20 equatorial | 2.32 |
| 5 | C1-N2-C3-C4 72°; C8-C9-N10-C11 -81°; C9-N10-C11-C12 60°; N10-C11-C12-C13 -107°; C15-C16-O17-C18 1°; N2 on C3 axial; C7 on C6 equatorial; C9 on C20 equatorial | 4.17 |